**Computed bond strengths (isolated molecules, 298.15 K, some bonds left out, machine-learned potential, ±0.02 eV)**

NC(C(=O)OCC1CC1)c1ccccc1:

bond: radicals formed; bond dissociation enthalpy (eV)
- C-N: [NH2] + O=C([CH]c1ccccc1)OCC1CC1; 3.072
- C-C: N[CH]c1ccccc1 + O=[C]OCC1CC1; 3.201
- C-O: NC([C]=O)c1ccccc1 + [O]CC1CC1; 4.358
- C-O: NC(C([O])=O)c1ccccc1 + [CH2]C1CC1; 3.811
- C-C: [CH2]OC(=O)C(N)c1ccccc1 + [CH]1CC1; 4.322
- C-C: N[CH]C(=O)OCC1CC1 + [c]1ccccc1; 3.611
- N-H: [NH]C(C(=O)OCC1CC1)c1ccccc1 + [H]; 4.391
- C-H: N[C](C(=O)OCC1CC1)c1ccccc1 + [H]; 3.240
- C-H: NC(C(=O)O[CH]C1CC1)c1ccccc1 + [H]; 4.180
- C-H: NC(C(=O)OC[C]1CC1)c1ccccc1 + [H]; 4.678
- C-H: NC(C(=O)OCC1[CH]C1)c1ccccc1 + [H]; 4.745
- C-H: NC(C(=O)OCC1CC1)c1[c]cccc1 + [H]; 4.901
- C-H: NC(C(=O)OCC1CC1)c1c[c]ccc1 + [H]; 4.884
- C-H: NC(C(=O)OCC1CC1)c1cc[c]cc1 + [H]; 4.896

NC(C(=O)OCC=O)C1CC1:

- C-N: [NH2] + O=CCOC(=O)[CH]C1CC1; 3.322
- C-C: N[CH]C1CC1 + O=[C]OCC=O; 3.787
- C-O: NC([C]=O)C1CC1 + [O]CC=O; 4.327
- C-C: [CH2]OC(=O)C(N)C1CC1 + [CH]=O; 3.517
- C-C: N[CH]C(=O)OCC=O + [CH]1CC1; 3.431
- N-H: [NH]C(C(=O)OCC=O)C1CC1 + [H]; 4.397
- C-H: N[C](C(=O)OCC=O)C1CC1 + [H]; 3.411
- C-H: NC(C(=O)O[CH]C=O)C1CC1 + [H]; 3.860
- C-H: NC(C(=O)OC[C]=O)C1CC1 + [H]; 3.879
- C-H: NC([C]1CC1)C(=O)OCC=O + [H]; 4.623
- C-H: NC(C(=O)OCC=O)C1[CH]C1 + [H]; 4.716